**Calculated reaction enthalpies from bond strengths (isolated molecules, 298.15 K, bond dissociation enthalpies in kcal/mol, machine-learned potential, ±0.5 kcal/mol)**

CC(CCC(C)(C)C)OO + OO (hydrogen peroxide) -> CC(C)(C)O (tert-butanol) + CC(CCO)OO: ΔH -56.2 kcal/mol
  broken: C-C in CC(CCC(C)(C)C)OO 85.8, O-O in OO (hydrogen peroxide) 50.1
  formed: C-O in CC(C)(C)O (tert-butanol) 96.1, C-O in CC(CCO)OO 96.0

COC(=O)CN=C(CS)OC + O (water) -> COC(=O)CN=C(O)CS + CO (methanol): ΔH 3.5 kcal/mol
  broken: C-O in COC(=O)CN=C(CS)OC 98.1, O-H in O (water) 118.6
  formed: C-O in COC(=O)CN=C(O)CS 108.5, O-H in CO (methanol) 104.7